**Reaction enthalpies from bond strengths, calculated (isolated molecules, 298.15 K, bond dissociation enthalpies in kJ/mol, from a machine-learned potential, ±2 kJ/mol)**

Oc1ccncc1C1CC1 + ClCl -> Cl + Oc1ccncc1C1CC1Cl; broken H-C in Oc1ccncc1C1CC1 457.3, Cl-Cl in ClCl 242.0; formed H-Cl in Cl 431.1, C-Cl in Oc1ccncc1C1CC1Cl 385.0; ΔH 699.3 - 816.1 = -116.8 kJ/mol

CC(C)CCS(C)=O + ClCl -> CC(C)CCS(=O)CCl + Cl; broken C-H in CC(C)CCS(C)=O 423.5, Cl-Cl in ClCl 242.0; formed C-Cl in CC(C)CCS(=O)CCl 340.5, H-Cl in Cl 431.1; ΔH 665.5 - 771.6 = -106.1 kJ/mol